# Calculated tautomers (isolated molecules, 298.15 K, ±0.013 to 0.04 eV)

| tautomer A | tautomer B | ΔH (A to B) (eV) | ΔG (A to B) (eV) |
| --- | --- | --- | --- |
| COCNC(=O)NCSC | COCNC(O)=NCSC | 0.649 | 0.649 |
| COCNC(=O)NCSC | COCN=C(O)NCSC | 0.728 | 0.725 |
| Nc1ccc(O)nc1 | Nc1ccc(=O)[nH]c1 | 0.127 | 0.118 |
| CC(=O)OC(C)CCCN | C=C(O)OC(C)CCCN | 1.159 | 1.224 |
| O=C(Cc1ccc([N+](=O)[O-])cc1)SCO | O=[N+]([O-])c1ccc(C=C(O)SCO)cc1 | 0.581 | 0.586 |
| CSC(=O)CCl | CSC(O)=CCl | 0.627 | 0.642 |
| c1nncc2c1CCN2 | C1=NNC=C2CCN=C12 | 0.268 | 0.231 |
| C=CCN(C)c1cc(C#N)cn1C(SC)N(C(N)=O)[Si](C)(C)C | C=CCN(C)c1cc(C#N)cn1C(SC)N(C(=N)O)[Si](C)(C)C | 0.836 | 0.818 |